## Conformers (computed, gas phase, atoms numbered as in the SMILES, hydrogens last, ±0.4 kJ/mol)

### COC(=O)/N=C\C=C/C(C)=O

{"conformer": "1", "shape": "C1-O2-C3-O4 -2°; O2-C3-N5-C6 102°; N5-C6-C7-C8 -175°; C7-C8-C9-C10 -165°", "relative_energy_kj_per_mol": 0.0}
{"conformer": "2", "shape": "C1-O2-C3-O4 -2°; O2-C3-N5-C6 99°; N5-C6-C7-C8 -176°; C7-C8-C9-C10 3°", "relative_energy_kj_per_mol": 8.9}
{"conformer": "3", "shape": "C1-O2-C3-O4 0°; O2-C3-N5-C6 -86°; N5-C6-C7-C8 -75°; C7-C8-C9-C10 -14°", "relative_energy_kj_per_mol": 14.5}

### COC(=O)/N=C\C=C\C(C)=O

{"conformer": "1", "shape": "C1-O2-C3-O4 2°; O2-C3-N5-C6 -110°; N5-C6-C7-C8 180°; C7-C8-C9-C10 1°", "relative_energy_kj_per_mol": 0.0}
{"conformer": "2", "shape": "C1-O2-C3-O4 1°; O2-C3-N5-C6 -99°; N5-C6-C7-C8 180°; C7-C8-C9-C10 -176°", "relative_energy_kj_per_mol": 3.0}
{"conformer": "3", "shape": "C1-O2-C3-O4 0°; O2-C3-N5-C6 -91°; N5-C6-C7-C8 -42°; C7-C8-C9-C10 179°", "relative_energy_kj_per_mol": 11.7}

### COC(=O)/N=C/C=C\C(F)F

{"conformer": "1", "shape": "C1-O2-C3-O4 -1°; O2-C3-N5-C6 -152°; N5-C6-C7-C8 -179°; C7-C8-C9-F10 118°", "relative_energy_kj_per_mol": 0.0}
{"conformer": "2", "shape": "C1-O2-C3-O4 2°; O2-C3-N5-C6 142°; N5-C6-C7-C8 178°; C7-C8-C9-F10 -145°", "relative_energy_kj_per_mol": 3.8}
{"conformer": "3", "shape": "C1-O2-C3-O4 1°; O2-C3-N5-C6 150°; N5-C6-C7-C8 18°; C7-C8-C9-F10 140°", "relative_energy_kj_per_mol": 5.1}
{"conformer": "4", "shape": "C1-O2-C3-O4 0°; O2-C3-N5-C6 -179°; N5-C6-C7-C8 180°; C7-C8-C9-F10 -59°", "relative_energy_kj_per_mol": 7.7}

### COC(=O)/N=C/C=C/C(N)=O

{"conformer": "1", "shape": "C1-O2-C3-O4 0°; O2-C3-N5-C6 -179°; N5-C6-C7-C8 180°; C7-C8-C9-N10 179°; C8-C9-N10-H18 0°", "relative_energy_kj_per_mol": 0.0}
{"conformer": "2", "shape": "C1-O2-C3-O4 0°; O2-C3-N5-C6 177°; N5-C6-C7-C8 -179°; C7-C8-C9-N10 -22°; C8-C9-N10-H18 -174°", "relative_energy_kj_per_mol": 3.2}
{"conformer": "3", "shape": "C1-O2-C3-O4 1°; O2-C3-N5-C6 149°; N5-C6-C7-C8 3°; C7-C8-C9-N10 180°; C8-C9-N10-H18 -179°", "relative_energy_kj_per_mol": 5.1}
{"conformer": "4", "shape": "C1-O2-C3-O4 0°; O2-C3-N5-C6 -179°; N5-C6-C7-C8 0°; C7-C8-C9-N10 -180°; C8-C9-N10-H18 0°", "relative_energy_kj_per_mol": 5.5}
{"conformer": "5", "shape": "C1-O2-C3-O4 -1°; O2-C3-N5-C6 -153°; N5-C6-C7-C8 -11°; C7-C8-C9-N10 -29°; C8-C9-N10-H18 -173°", "relative_energy_kj_per_mol": 14.3}